## Isomers (computed, isolated molecules, 298.15 K)

### C6H9NO4 (±0.9 kJ/mol)

| isomer | enthalpy above the lowest of these (kJ/mol) |
| --- | --- |
| COC(=O)[C@@H]1O[C@@H]1NC(C)=O | 0 |
| COC(=O)[C@@H]1O[C@H]1NC(C)=O | 13 |

### C7H13NO2 (±1.9 kJ/mol)

| isomer | enthalpy above the lowest of these (kJ/mol) |
| --- | --- |
| C=C(C)COCNC(C)=O | 86 |
| CC[C@@H](CC=O)CC(N)=O | 0 |
| O=CN(CO)CC1CCC1 | 115 |
| CC(=O)[C@@H](CC=O)CCN | 76 |
| CC[C@@H]1CCN(O)C(=O)C1 | 125 |
| N[C@@](O)(CC1CC1)[C@@H]1CO1 | 225 |
| C=CN(C(=O)O)C(C)(C)C | 35 |
| CN(C)CC(=O)/C=C/CO | 180 |

### C12H17NOS (±1 kJ/mol)

| isomer | enthalpy above the lowest of these (kJ/mol) |
| --- | --- |
| CO/C(CSC)=N/CCc1ccccc1 | 0 |
| CO/C(CSC)=N\CCc1ccccc1 | 12 |

### C8H9NO3 (±2 kJ/mol)

| isomer | enthalpy above the lowest of these (kJ/mol) |
| --- | --- |
| COC(=O)N1C[C@@H]1c1ccco1 | 193 |
| CC#C[C@@H]1COC(=O)[C@H]1C(N)=O | 102 |
| COC(=O)[C@@H]1CN1c1ccco1 | 221 |
| O=[N+]([O-])[C@@H]1CC[C@H]1c1ccco1 | 410 |
| CC#C[C@@H]1C(=O)OC[C@H]1C(N)=O | 112 |
| C#CC[C@@H]1COC(=O)[C@H]1C(N)=O | 104 |
| CC(=O)O[C@@H]1CN1c1ccco1 | 201 |
| NC(=O)[C@H]1C=C[C@@H](C(=O)O)C=C1 | 0 |

### C12H12N4O3S (±1.3 kJ/mol)

| isomer | enthalpy above the lowest of these (kJ/mol) |
| --- | --- |
| COc1nscc1C(=O)N/C(=N/c1ccccc1)NO | 16 |
| COc1nscc1C(=O)N/C(=N\c1ccccc1)NO | 0 |

### C5H7N3O (±0.8 kJ/mol)

| isomer | enthalpy above the lowest of these (kJ/mol) |
| --- | --- |
| [N-]=[N+]=C/C=C/CC(N)=O | 1 |
| [N-]=[N+]=C/C=C\CC(N)=O | 0 |

### C10H8ClFO (±2 kJ/mol)

| isomer | enthalpy above the lowest of these (kJ/mol) |
| --- | --- |
| O=C(/C=C/Cl)Cc1ccc(F)cc1 | 9 |
| O=C[C@@H](/C=C\Cl)c1ccc(F)cc1 | 35 |
| O=C(/C=C/c1ccc(F)cc1)CCl | 0 |
| O=C(/C=C/F)Cc1ccc(Cl)cc1 | 11 |
| O=C=C(CF)Cc1ccc(Cl)cc1 | 35 |

### C14H25NO2 (±1.1 kJ/mol)

| isomer | enthalpy above the lowest of these (kJ/mol) |
| --- | --- |
| C1CC[C@@]23COCC[C@H]2CCNCC[C@@H]3OC1 | 2 |
| C1CC[C@@]23COCC[C@@H]2CCNCC[C@H]3OC1 | 25 |
| C1CC[C@@]23COCC[C@@H]2CCNCC[C@@H]3OC1 | 24 |
| C1CC[C@@]23COCC[C@H]2CCNCC[C@H]3OC1 | 0 |